# Acidities of FC(F)(F)CC(S)Cl, calculated (isolated molecules, 298.15 K, from a machine-learned potential, ±1.9 kJ/mol)

ion formed	atom	deprotonation enthalpy (kJ/mol)
FC(F)(F)CC([S-])Cl	S	1389.9